Computed isomers (isolated molecules, 298.15 K)

C8H15NO (±0.009 eV)

isomer,relative enthalpy (eV)
CN(C)[C@H]1CC[C@H](C=O)C1,0.000
CN(C)[C@H]1CC[C@@H](C=O)C1,0.000

C11H20N5P (±0.012 eV)

isomer,relative enthalpy (eV)
C[C@H](C[P@](C)c1nccnn1)N1CCCNC1,0.040
C[C@H](C[P@@](C)c1nccnn1)N1CCCNC1,0.000

C4H6ClNO4 (±0.02 eV)

isomer,relative enthalpy (eV)
O=C(O)CC[C@H](Cl)[N+](=O)[O-],3.062
O=C(O)C[C@H](Cl)C[N+](=O)[O-],2.994
O=C(O)COC(=O)NCCl,0.000

C9H13N3O3S (±0.03 eV)

isomer,relative enthalpy (eV)
CC(=O)Cc1nnc(O/C(=N\O)C(C)C)s1,2.989
ON[C@]12O[C@H]1CCC[C@@H]2[C@H](O)c1ncsn1,2.887
O=S(=O)(c1ncncn1)[C@@H]1C[C@H](CCO)C1,2.313
O=C(Oc1ncns1)[C@H]1CCCC[C@H]1NO,1.667
COC(=O)CNNc1sccc1NC(C)=O,1.246
CS(=O)(=O)[C@H](N)C(=O)NCc1ccncc1,0.462
CC(=O)Nc1cccc(S(=O)(=O)NCN)c1,0.343
N[C@]1(C(=O)Nc2cncs2)C[C@H](O)CCO1,0.325
NCCNS(=O)(=O)c1cccc(C(N)=O)c1,0.198
CC(C)c1nc(C(N)=O)cc(S(C)(=O)=O)n1,0.121
CC(=O)NCNS(=O)(=O)c1cccc(N)c1,0.000

C12H10ClF3O (±0.012 eV)

isomer,relative enthalpy (eV)
O=C1[C@H](Cl)CC[C@H]1c1ccc(C(F)(F)F)cc1,0.052
O=C1[C@@H](Cl)CC[C@H]1c1ccc(C(F)(F)F)cc1,0.000

C13H19F3N4OS (±0.014 eV)

isomer,relative enthalpy (eV)
Cc1nncn1[C@H](C)[C@]1(OC(F)(F)F)CCC[C@H]2CNS[C@H]21,0.073
Cc1nncn1[C@H](C)[C@]1(OC(F)(F)F)CCC[C@@H]2CNS[C@H]21,0.045
Cc1nncn1[C@H](C)[C@]1(OC(F)(F)F)CCC[C@@H]2CNS[C@@H]21,0.038
Cc1nncn1[C@H](C)[C@]1(OC(F)(F)F)CCC[C@H]2CNS[C@@H]21,0.000